## Conformers (calculated, gas phase, atoms numbered as in the SMILES, hydrogens last, machine-learned potential, ±0.1 kcal/mol)

### O=C[C@@H]1C[C@@H]2SCO[C@H]12

conformer,shape,energy above the lowest (kcal/mol)
1,O1-C2-C3-C4 -1°,0.00
2,O1-C2-C3-C4 -17°,2.25

### O=C[C@@H]1C[C@H]2SCO[C@@H]12

conformer,shape,energy above the lowest (kcal/mol)
1,O1-C2-C3-C4 0°,0.00
2,O1-C2-C3-C4 96°,0.39

### O=C[C@@H]1CC[C@@H](Br)[C@@H](OCc2nccc3ccccc23)N1

conformer,shape,energy above the lowest (kcal/mol)
1,O1-C2-C3-C4 -37°; C6-C8-O9-C10 -173°; C8-O9-C10-C11 -89°; O9-C10-C11-N12 112°; C2 on C3 equatorial; Br7 on C6 equatorial; O9 on C8 axial,0.00
2,O1-C2-C3-C4 135°; C6-C8-O9-C10 -165°; C8-O9-C10-C11 -169°; O9-C10-C11-N12 120°; C2 on C3 equatorial; Br7 on C6 equatorial; O9 on C8 axial,1.05
3,O1-C2-C3-C4 136°; C6-C8-O9-C10 -118°; C8-O9-C10-C11 -74°; O9-C10-C11-N12 10°; C2 on C3 equatorial; Br7 on C6 equatorial; O9 on C8 axial; hydrogen bond N21-H···N12 2.30 Å,1.34
4,O1-C2-C3-C4 -17°; C6-C8-O9-C10 -154°; C8-O9-C10-C11 -67°; O9-C10-C11-N12 121°; C2 on C3 axial; Br7 on C6 axial; O9 on C8 equatorial,2.52
5,O1-C2-C3-C4 -95°; C6-C8-O9-C10 -159°; C8-O9-C10-C11 -167°; O9-C10-C11-N12 117°; C2 on C3 equatorial; Br7 on C6 equatorial; O9 on C8 axial,2.66

### O=C[C@@H]1CC[C@@H](Br)[C@H](OCc2nccc3ccccc23)N1

conformer,shape,energy above the lowest (kcal/mol)
1,O1-C2-C3-C4 -11°; C6-C8-O9-C10 161°; C8-O9-C10-C11 -73°; O9-C10-C11-N12 116°; C2 on C3 equatorial; Br7 on C6 equatorial; O9 on C8 equatorial,0.00
2,O1-C2-C3-C4 -13°; C6-C8-O9-C10 158°; C8-O9-C10-C11 -76°; O9-C10-C11-N12 114°; C2 on C3 equatorial; Br7 on C6 equatorial; O9 on C8 equatorial,0.05
3,O1-C2-C3-C4 -8°; C6-C8-O9-C10 158°; C8-O9-C10-C11 171°; O9-C10-C11-N12 111°; C2 on C3 equatorial; Br7 on C6 equatorial; O9 on C8 equatorial,2.20
4,O1-C2-C3-C4 137°; C6-C8-O9-C10 161°; C8-O9-C10-C11 -69°; O9-C10-C11-N12 117°,2.38

### O=C[C@@H]1CC[C@H](Br)[C@H](OCc2nccc3ccccc23)N1

conformer,shape,energy above the lowest (kcal/mol)
1,O1-C2-C3-C4 -20°; C6-C8-O9-C10 117°; C8-O9-C10-C11 73°; O9-C10-C11-N12 -7°; C2 on C3 axial; Br7 on C6 equatorial; O9 on C8 axial; hydrogen bond N21-H···N12 2.30 Å,0.00
2,O1-C2-C3-C4 109°; C6-C8-O9-C10 158°; C8-O9-C10-C11 -77°; O9-C10-C11-N12 119°; C2 on C3 equatorial; Br7 on C6 axial; O9 on C8 equatorial,2.06
3,O1-C2-C3-C4 109°; C6-C8-O9-C10 160°; C8-O9-C10-C11 169°; O9-C10-C11-N12 109°; C2 on C3 equatorial; Br7 on C6 axial; O9 on C8 equatorial,2.69
4,O1-C2-C3-C4 109°; C6-C8-O9-C10 167°; C8-O9-C10-C11 -174°; O9-C10-C11-N12 115°; C2 on C3 equatorial; Br7 on C6 axial; O9 on C8 equatorial,2.78

### O=C[C@@H]1CC[C@@H](Br)C[C@@H](Nc2ccnnc2)CN1

conformer,shape,energy above the lowest (kcal/mol)
1,O1-C2-C3-C4 138°; C8-C9-N10-C11 -148°; C9-N10-C11-C12 -10°,0.00
2,O1-C2-C3-C4 138°; C8-C9-N10-C11 -68°; C9-N10-C11-C12 164°,0.59
3,O1-C2-C3-C4 -34°; C8-C9-N10-C11 -163°; C9-N10-C11-C12 17°,1.43
4,O1-C2-C3-C4 -5°; C8-C9-N10-C11 -65°; C9-N10-C11-C12 -17°,1.81